Calculated conformers (gas phase, atoms numbered as in the SMILES, hydrogens last, ±0.1 kcal/mol)

C=C[C@H](S/C=C\OC(F)(F)F)[Si](C)(C)C:

conformer	shape	energy above the lowest (kcal/mol)
1	C1-C2-C3-S4 -124°; C2-C3-S4-C5 61°; C3-S4-C5-C6 169°; C5-C6-O7-C8 -159°; C6-O7-C8-F9 60°	0.00
2	C1-C2-C3-S4 -124°; C2-C3-S4-C5 60°; C3-S4-C5-C6 167°; C5-C6-O7-C8 -178°; C6-O7-C8-F9 -61°	0.00
3	C1-C2-C3-S4 -131°; C2-C3-S4-C5 51°; C3-S4-C5-C6 43°; C5-C6-O7-C8 -174°; C6-O7-C8-F9 179°	0.51
4	C1-C2-C3-S4 15°; C2-C3-S4-C5 66°; C3-S4-C5-C6 175°; C5-C6-O7-C8 -162°; C6-O7-C8-F9 -178°	0.72

C=C[C@H](S/C=C/OC(F)(F)F)c1ccco1:

conformer	shape	energy above the lowest (kcal/mol)
1	C1-C2-C3-S4 -110°; C2-C3-S4-C5 60°; C3-S4-C5-C6 124°; C5-C6-O7-C8 160°; C6-O7-C8-F9 -61°	0.00
2	C1-C2-C3-S4 -109°; C2-C3-S4-C5 177°; C3-S4-C5-C6 88°; C5-C6-O7-C8 168°; C6-O7-C8-F9 178°	0.04
3	C1-C2-C3-S4 -113°; C2-C3-S4-C5 -62°; C3-S4-C5-C6 -87°; C5-C6-O7-C8 180°; C6-O7-C8-F9 -60°	0.05
4	C1-C2-C3-S4 -105°; C2-C3-S4-C5 71°; C3-S4-C5-C6 -102°; C5-C6-O7-C8 -169°; C6-O7-C8-F9 61°	0.19
5	C1-C2-C3-S4 -110°; C2-C3-S4-C5 -67°; C3-S4-C5-C6 -101°; C5-C6-O7-C8 -163°; C6-O7-C8-F9 -59°	1.07

C=C[C@H](S/C=C\OC(F)(F)F)c1ccco1:

conformer	shape	energy above the lowest (kcal/mol)
1	C1-C2-C3-S4 -114°; C2-C3-S4-C5 63°; C3-S4-C5-C6 161°; C5-C6-O7-C8 -164°; C6-O7-C8-F9 -61°	0.00
2	C1-C2-C3-S4 127°; C2-C3-S4-C5 -58°; C3-S4-C5-C6 -169°; C5-C6-O7-C8 152°; C6-O7-C8-F9 60°	0.03
3	C1-C2-C3-S4 -115°; C2-C3-S4-C5 62°; C3-S4-C5-C6 169°; C5-C6-O7-C8 170°; C6-O7-C8-F9 -61°	0.12
4	C1-C2-C3-S4 -108°; C2-C3-S4-C5 -173°; C3-S4-C5-C6 -166°; C5-C6-O7-C8 164°; C6-O7-C8-F9 -60°	0.22
5	C1-C2-C3-S4 127°; C2-C3-S4-C5 172°; C3-S4-C5-C6 171°; C5-C6-O7-C8 -163°; C6-O7-C8-F9 -61°	0.88

C=C[C@H](S/C=C/OC)C1CCC1:

conformer	shape	energy above the lowest (kcal/mol)
1	C1-C2-C3-S4 -113°; C2-C3-S4-C5 61°; C3-S4-C5-C6 113°; C5-C6-O7-C8 1°; C2-C3-C9-C10 -70°	0.00
2	C1-C2-C3-S4 -114°; C2-C3-S4-C5 60°; C3-S4-C5-C6 111°; C5-C6-O7-C8 1°; C2-C3-C9-C10 -53°	0.26
3	C1-C2-C3-S4 -112°; C2-C3-S4-C5 65°; C3-S4-C5-C6 116°; C5-C6-O7-C8 1°; C2-C3-C9-C10 178°	0.51
4	C1-C2-C3-S4 -115°; C2-C3-S4-C5 61°; C3-S4-C5-C6 111°; C5-C6-O7-C8 1°; C2-C3-C9-C10 -52°	0.96
5	C1-C2-C3-S4 -114°; C2-C3-S4-C5 64°; C3-S4-C5-C6 117°; C5-C6-O7-C8 171°; C2-C3-C9-C10 -66°	1.47

C=C[C@H](S/C=C\OC)C1CCC1:

conformer	shape	energy above the lowest (kcal/mol)
1	C1-C2-C3-S4 -117°; C2-C3-S4-C5 62°; C3-S4-C5-C6 161°; C5-C6-O7-C8 -167°; C2-C3-C9-C10 -66°	0.00
2	C1-C2-C3-S4 -114°; C2-C3-S4-C5 59°; C3-S4-C5-C6 49°; C5-C6-O7-C8 172°; C2-C3-C9-C10 -67°	0.06
3	C1-C2-C3-S4 -112°; C2-C3-S4-C5 61°; C3-S4-C5-C6 49°; C5-C6-O7-C8 167°; C2-C3-C9-C10 -168°	0.88
4	C1-C2-C3-S4 -116°; C2-C3-S4-C5 63°; C3-S4-C5-C6 159°; C5-C6-O7-C8 -167°; C2-C3-C9-C10 -69°	0.89
5	C1-C2-C3-S4 -117°; C2-C3-S4-C5 64°; C3-S4-C5-C6 180°; C5-C6-O7-C8 167°; C2-C3-C9-C10 177°	1.63

C=C[C@H](S/C=C\OC)N(C)C:

conformer	shape	energy above the lowest (kcal/mol)
1	C1-C2-C3-S4 143°; C2-C3-S4-C5 -47°; C3-S4-C5-C6 -167°; C5-C6-O7-C8 177°; C2-C3-N9-C10 -159°	0.00
2	C1-C2-C3-S4 143°; C2-C3-S4-C5 137°; C3-S4-C5-C6 -57°; C5-C6-O7-C8 -166°; C2-C3-N9-C10 -164°	0.45
3	C1-C2-C3-S4 -3°; C2-C3-S4-C5 84°; C3-S4-C5-C6 61°; C5-C6-O7-C8 175°; C2-C3-N9-C10 67°	0.83
4	C1-C2-C3-S4 -113°; C2-C3-S4-C5 70°; C3-S4-C5-C6 152°; C5-C6-O7-C8 -175°; C2-C3-N9-C10 -168°	1.17
5	C1-C2-C3-S4 -127°; C2-C3-S4-C5 -178°; C3-S4-C5-C6 -172°; C5-C6-O7-C8 -168°; C2-C3-N9-C10 -73°	1.17